Distorted molecules: calculated positions (Å) and forces (eV/Å, ±0.009); atoms in the order of the SMILES, hydrogens last

CC(=O)NCC(=O)S

Energy above the relaxed shape: 0.461 eV

atom x y z Fx Fy Fz
C1 -0.684 -0.455 -2.586 0.011 -0.034 -0.030
C2 0.327 -0.135 -1.515 0.032 -0.001 -0.025
O3 1.509 0.040 -1.757 -0.038 -0.004 0.002
N4 -0.157 -0.056 -0.251 -0.068 0.006 0.101
C5 0.719 0.238 0.846 0.507 0.063 -0.157
C6 -0.080 0.261 2.129 9.515 1.540 -0.721
O7 -1.172 0.079 2.169 -10.519 -1.742 0.453
S8 0.911 0.609 3.561 0.535 0.153 0.495
H9 -0.674 0.344 -3.322 0.001 0.009 0.001
H10 -1.692 -0.578 -2.198 -0.005 0.002 0.001
H11 -0.376 -1.371 -3.087 -0.010 0.020 0.012
H12 -1.130 -0.196 -0.040 0.037 -0.003 -0.062
H13 1.215 1.203 0.717 -0.004 -0.032 -0.015
H14 1.514 -0.508 0.933 -0.009 0.026 -0.022
H15 -0.132 0.539 4.395 0.017 -0.002 -0.031

Bond to hydrogen, length, relaxed length, force on H away from its neighbour:
C1–H9 1.086 1.086 0.006
C1–H10 1.087 1.087 0.005
C1–H11 1.089 1.089 -0.025
N4–H12 1.005 1.005 -0.048
C5–H13 1.093 1.093 -0.028
C5–H14 1.094 1.094 -0.026
S8–H15 1.337 1.337 -0.032

N#Cc1ccc([C@@H]2O[C@H]2c2cccs2)cc1

Energy above the relaxed shape: 0.561 eV

atom x y z Fx Fy Fz
N1 -1.127 -4.272 4.758 0.003 0.997 -1.183
C2 -0.946 -3.451 3.940 0.256 -1.601 1.964
C3 -0.566 -2.423 3.055 -1.359 1.071 -1.635
C4 0.684 -2.364 2.445 0.201 0.161 0.500
C5 0.972 -1.350 1.551 -0.445 -0.070 -0.169
C6 0.002 -0.407 1.177 0.953 -1.038 0.449
C7 0.312 0.605 0.197 -0.732 1.212 -0.829
O8 -0.561 1.758 0.140 -0.112 -0.651 -0.767
C9 -0.544 0.865 -1.000 0.238 -0.677 1.449
C10 0.015 1.324 -2.235 1.831 4.112 -1.243
C11 0.683 2.619 -2.428 -1.167 -3.467 0.142
C12 1.091 2.784 -3.769 -0.630 0.018 0.621
C13 0.663 1.755 -4.563 0.873 0.337 -2.068
S14 -0.138 0.527 -3.732 -0.214 -0.259 0.270
C15 -1.241 -0.484 1.737 -0.964 -0.725 0.887
C16 -1.566 -1.503 2.629 -0.060 -0.242 1.133
H17 1.449 -3.061 2.742 0.093 -0.152 -0.060
H18 1.944 -1.337 1.107 0.443 0.179 -0.214
H19 1.324 0.894 0.086 0.996 0.047 -0.101
H20 -1.384 0.208 -1.130 -0.565 -0.115 0.397
H21 0.839 3.268 -1.597 0.093 0.386 0.254
H22 1.600 3.662 -4.120 0.116 0.049 -0.206
H23 0.852 1.683 -5.664 -0.319 -0.116 1.320
H24 -1.964 0.263 1.516 -0.513 0.445 -0.279
H25 -2.571 -1.558 3.114 0.983 0.099 -0.630

Bond to hydrogen, length, relaxed length, force on H away from its neighbour:
C4–H17 1.077 1.080 0.148
C5–H18 1.069 1.082 0.494
C7–H19 1.058 1.085 0.976
C9–H20 1.074 1.086 0.464
C11–H21 1.066 1.078 0.447
C12–H22 1.074 1.078 0.162
C13–H23 1.119 1.076 -1.345
C15–H24 1.063 1.081 0.720
C16–H25 1.117 1.081 -1.163